# Heats of reaction (computed, isolated molecules, 298.15 K, from a machine-learned potential, ±3 kJ/mol)

reaction: type | reaction enthalpy (kJ/mol)
- N#CCC(O)C=CC(O)O = N#CCC(O)C=CC=O + water (O): reverse of the hydration of the carbonyl group | 24
- N#CCC(O)C(Br)CC=O = N#CCC(O)C=CC=O + hydrogen bromide (Br): reverse of the addition of hydrogen bromide to the C=C bond | 65
- N#CCC(O)C1CC=CCC1C=O = N#CCC(O)C=CC=O + 1,3-butadiene (C=CC=C): reverse of the Diels-Alder reaction with 1,3-butadiene | 160
- N#CCC(O)CC(Cl)C=O = N#CCC(O)C=CC=O + hydrogen chloride (Cl): reverse of the addition of hydrogen chloride to the C=C bond | 50
- N#CCC(O)C=CC=NO + water (O) = N#CCC(O)C=CC=O + hydroxylamine (NO): reverse of the oxime formation | 59
- N#CC(Cl)C(O)C=CC=O + hydrogen chloride (Cl) = N#CCC(O)C=CC=O + chlorine (ClCl): reverse of the chlorination of a saturated carbon | 95
- N#CCC(O)CC(O)C=O = N#CCC(O)C=CC=O + water (O): reverse of the addition of water to the C=C bond | 53
- NC(=O)CC(O)C=CC=O = N#CCC(O)C=CC=O + water (O): reverse of the addition of water to the C≡N bond | 88